**Bonds broken and formed (calculated, isolated molecules, 298.15 K, bond dissociation enthalpies in kcal/mol, ±0.5 kcal/mol)**

COc1ncccc1C1CC1 + hydrogen chloride (Cl) -> chlorocyclopropane (ClC1CC1) + 2-methoxypyridine (COc1ccccn1); broken C-C in COc1ncccc1C1CC1 114.1, Cl-H in hydrogen chloride (Cl) 103.0; formed C-Cl in chlorocyclopropane (ClC1CC1) 91.7, C-H in 2-methoxypyridine (COc1ccccn1) 114.6; ΔH 217.1 - 206.3 = 10.8 kcal/mol

COc1ncccc1S + hydrogen peroxide (OO) -> methyl hydroperoxide (COO) + Oc1ncccc1S; broken O-C in COc1ncccc1S 105.2, O-O in hydrogen peroxide (OO) 50.1; formed O-O in methyl hydroperoxide (COO) 44.1, C-O in Oc1ncccc1S 115.3; ΔH 155.3 - 159.4 = -4.1 kcal/mol

COc1ncccc1[N+](=O)[O-] + ammonia (N) -> COc1nc(N)ccc1[N+](=O)[O-] + hydrogen ([H][H]); broken C-H in COc1ncccc1[N+](=O)[O-] 108.4, N-H in ammonia (N) 107.2; formed C-N in COc1nc(N)ccc1[N+](=O)[O-] 107.9, H-H in hydrogen ([H][H]) 104.1; ΔH 215.6 - 212.0 = 3.6 kcal/mol